Bond dissociation enthalpy by substituent, computed (gas phase, 298.15 K, from a machine-learned potential, ±0.03 eV)

{"substituent": "methoxy", "molecule": "COC(NC(=O)c1ccccc1)C(F)(F)F", "product": "COC(N[C]=O)C(F)(F)F + [c]1ccccc1", "bond_dissociation_enthalpy_ev": 4.428}
{"substituent": "methyl", "molecule": "CC(NC(=O)c1ccccc1)C(F)(F)F", "product": "CC(N[C]=O)C(F)(F)F + [c]1ccccc1", "bond_dissociation_enthalpy_ev": 4.428}
{"substituent": "vinyl", "molecule": "C=CC(NC(=O)c1ccccc1)C(F)(F)F", "product": "C=CC(N[C]=O)C(F)(F)F + [c]1ccccc1", "bond_dissociation_enthalpy_ev": 4.442}
{"substituent": "methoxycarbonyl", "molecule": "COC(=O)C(NC(=O)c1ccccc1)C(F)(F)F", "product": "COC(=O)C(N[C]=O)C(F)(F)F + [c]1ccccc1", "bond_dissociation_enthalpy_ev": 4.472}
{"substituent": "acetyl", "molecule": "CC(=O)C(NC(=O)c1ccccc1)C(F)(F)F", "product": "CC(=O)C(N[C]=O)C(F)(F)F + [c]1ccccc1", "bond_dissociation_enthalpy_ev": 4.478}
{"substituent": "carboxy", "molecule": "O=C(NC(C(=O)O)C(F)(F)F)c1ccccc1", "product": "O=[C]NC(C(=O)O)C(F)(F)F + [c]1ccccc1", "bond_dissociation_enthalpy_ev": 4.482}
{"substituent": "bromo", "molecule": "O=C(NC(Br)C(F)(F)F)c1ccccc1", "product": "O=[C]NC(Br)C(F)(F)F + [c]1ccccc1", "bond_dissociation_enthalpy_ev": 4.494}
{"substituent": "methylsulfonyl", "molecule": "CS(=O)(=O)C(NC(=O)c1ccccc1)C(F)(F)F", "product": "CS(=O)(=O)C(N[C]=O)C(F)(F)F + [c]1ccccc1", "bond_dissociation_enthalpy_ev": 4.536}